Computed positions (bohr) and forces (hartree/bohr, ±0.00018), one bond to hydrogen stretched or pressed. Atoms in the order of the SMILES, hydrogens last

molecule                  bond     relaxed length (bohr)  length (bohr)  force on H, away from its neighbour (hartree/bohr)  energy above the relaxed shape (hartree)
O=C(CC1CCC1)NCc1ccncc1    C7–H23   2.056                  1.809          0.1247                                              0.0135
C[S@](=O)CC(=O)SCc1ccco1  C10–H21  2.033                  1.789          0.1338                                              0.0144

## O=C(CC1CCC1)NCc1ccncc1

{"atoms": ["O", "C", "C", "C", "C", "C", "C", "N", "C", "C", "C", "C", "N", "C", "C", "H", "H", "H", "H", "H", "H", "H", "H", "H", "H", "H", "H", "H", "H", "H", "H"],
 "positions": [[1.648, 0.215, 4.171], [0.978, -1.499, 2.784], [2.854, -3.122, 1.364], [4.548, -1.486, -0.265], [6.449, -2.778, -2.059], [5.905, -0.668, -4.001], [3.399, -0.15, -2.594], [-1.501, -2.067, 2.398], [-3.512, -0.567, 3.493], [-4.5, 1.424, 1.711], [-2.879, 3.206, 0.645], [-3.87, 4.991, -0.998], [-6.313, 5.128, -1.636], [-7.849, 3.423, -0.595], [-7.041, 1.553, 1.069], [3.981, -4.129, 2.767], [1.892, -4.527, 0.195], [5.507, -0.106, 0.928], [5.713, -4.589, -2.718], [8.38, -3.035, -1.401], [5.808, -1.187, -5.984], [7.215, 0.903, -3.777], [2.852, 1.565, -2.414], [1.858, -1.266, -3.392], [-1.935, -3.347, 1.066], [-2.722, 0.324, 5.173], [-5.044, -1.813, 4.071], [-0.887, 3.202, 1.103], [-2.647, 6.396, -1.848], [-9.821, 3.549, -1.121], [-8.385, 0.22, 1.842]],
 "forces": [[0.0002, 0.0006, 0.0002], [-0.0004, -0.001, -0.0003], [-0.0001, 0.0001, 0.0], [0.0008, -0.0007, -0.0003], [0.0009, -0.0006, 0.0], [0.0, -0.0008, 0.0012], [0.0343, -0.1141, -0.0132], [0.0001, 0.0, -0.0001], [-0.0001, 0.0002, -0.0001], [0.0006, 0.0, 0.0002], [-0.0006, -0.0004, -0.0002], [0.0004, 0.0007, -0.0003], [-0.0003, -0.0005, 0.0003], [0.0007, 0.0, 0.0], [0.0, 0.0004, -0.0003], [0.0001, -0.0002, 0.0001], [0.0001, 0.0001, 0.0002], [-0.0003, -0.0002, -0.0003], [0.0001, 0.0003, 0.0002], [-0.0001, -0.0001, -0.0001], [0.0001, -0.0003, -0.0006], [-0.0002, 0.0, -0.0001], [-0.0366, 0.1185, 0.013], [0.0009, -0.0018, -0.0001], [0.0001, 0.0002, 0.0002], [-0.0001, -0.0002, -0.0002], [0.0, 0.0, 0.0001], [0.0001, 0.0, 0.0001], [-0.0002, -0.0002, 0.0002], [-0.0003, 0.0, -0.0001], [-0.0002, -0.0001, 0.0]]}

## C[S@](=O)CC(=O)SCc1ccco1

{"atoms": ["C", "S", "O", "C", "C", "O", "S", "C", "C", "C", "C", "C", "O", "H", "H", "H", "H", "H", "H", "H", "H", "H", "H"],
 "positions": [[1.436, 4.754, 2.513], [4.107, 3.547, 0.814], [6.037, 5.567, 0.813], [2.67, 3.686, -2.335], [0.564, 1.799, -2.628], [-1.611, 2.264, -2.099], [1.614, -1.18, -3.694], [-1.334, -2.913, -3.351], [-1.834, -3.669, -0.71], [-3.319, -2.697, 1.141], [-2.932, -4.257, 3.317], [-1.236, -6.042, 2.617], [-0.541, -5.718, 0.164], [1.015, 6.639, 1.811], [-0.172, 3.494, 2.278], [2.006, 4.838, 4.486], [4.24, 3.293, -3.607], [1.976, 5.602, -2.604], [-1.151, -4.556, -4.573], [-2.837, -1.699, -4.04], [-4.376, -1.263, 0.98], [-3.804, -4.078, 5.145], [-0.378, -7.608, 3.581]],
 "forces": [[0.0001, -0.0004, 0.0007], [-0.0003, -0.0001, -0.0003], [0.0002, 0.0002, 0.0], [0.0007, -0.0006, 0.0], [-0.0002, 0.0001, 0.0002], [-0.0002, -0.0002, 0.0002], [0.0003, 0.0, -0.0001], [0.0003, -0.0003, 0.0007], [0.0011, -0.0022, 0.0011], [0.0771, -0.1041, 0.0106], [0.0009, -0.0011, 0.0], [0.0001, -0.0001, 0.0004], [-0.0001, 0.0002, -0.0005], [0.0, 0.0002, -0.0001], [0.0001, 0.0001, -0.0001], [-0.0002, 0.0, -0.0003], [-0.0002, 0.0001, 0.0001], [-0.0002, 0.0004, -0.0001], [-0.0001, 0.0, 0.0], [-0.0003, 0.0003, -0.0003], [-0.0793, 0.1072, -0.0114], [0.0003, 0.0001, -0.0005], [0.0, 0.0001, -0.0001]]}